## Computed vibrations (isolated molecules, harmonic)

### C[Si](C)(C)[C@H](Cl)CCOc1ccccc1, C12H19ClOSi

Vibrational wavenumbers, cm⁻¹: 21, 31, 35, 46, 90, 111, 132, 141, 156, 158, 163, 190, 201, 221, 231, 240, 272, 295, 391, 419, 430, 445, 515, 596, 613, 622, 638, 681, 702, 703, 707, 748, 764, 765, 791, 812, 832, 864, 866, 884, 898, 902, 953, 977, 996, 1014, 1046, 1073, 1082, 1105, 1122, 1170, 1189, 1194, 1217, 1263, 1282, 1289, 1290, 1297, 1325, 1333, 1359, 1392, 1420, 1457, 1460, 1461, 1464, 1469, 1472, 1479, 1491, 1519, 1537, 1637, 1653, 3019, 3028, 3030, 3031, 3036, 3071, 3076, 3093, 3109, 3110, 3111, 3113, 3120, 3125, 3184, 3190, 3203, 3212, 3221
Zero-point energy: 177.1 kcal/mol
Entropy at 298.15 K (vibrations below 60 cm^-1 counted as 60): 574.9 J/(mol K)
Rotational constants (GHz): 1.051, 0.191, 0.182

### C[Si](C)(C)[C@H](Cl)CCS, C6H15ClSSi

Vibrational wavenumbers, cm⁻¹: 35, 45, 89, 114, 140, 146, 158, 162, 187, 193, 211, 217, 268, 274, 291, 378, 435, 590, 636, 681, 685, 702, 707, 741, 761, 767, 800, 865, 866, 889, 909, 966, 1044, 1104, 1172, 1186, 1236, 1289, 1290, 1297, 1298, 1341, 1383, 1457, 1460, 1461, 1466, 1468, 1470, 1473, 1479, 2701, 3023, 3027, 3030, 3031, 3061, 3073, 3080, 3108, 3110, 3112, 3114, 3120, 3125, 3136
Zero-point energy: 123.1 kcal/mol
Entropy at 298.15 K (vibrations below 60 cm^-1 counted as 60): 495.2 J/(mol K)
Rotational constants (GHz): 1.402, 0.553, 0.495

### C[Si](C)(C)[C@H](Cl)CCc1ccc(N)cc1, C12H20ClNSi

Vibrational wavenumbers, cm⁻¹: 24, 29, 37, 52, 105, 114, 139, 145, 156, 159, 162, 189, 197, 216, 254, 264, 269, 307, 330, 384, 405, 417, 425, 485, 553, 597, 635, 647, 653, 681, 702, 706, 728, 737, 763, 768, 788, 831, 834, 844, 864, 865, 870, 899, 954, 959, 974, 1007, 1034, 1088, 1102, 1142, 1169, 1180, 1199, 1221, 1239, 1288, 1289, 1296, 1302, 1315, 1336, 1355, 1369, 1387, 1457, 1460, 1461, 1467, 1469, 1472, 1473, 1479, 1494, 1560, 1633, 1658, 1675, 3018, 3026, 3030, 3030, 3045, 3058, 3074, 3099, 3107, 3110, 3111, 3112, 3119, 3124, 3159, 3166, 3178, 3183, 3564, 3665
Zero-point energy: 184.7 kcal/mol
Entropy at 298.15 K (vibrations below 60 cm^-1 counted as 60): 579.0 J/(mol K)
Rotational constants (GHz): 0.792, 0.240, 0.229